# Computed reaction thermochemistry (gas phase, 298.15 K, from a machine-learned potential, ±0.7 kcal/mol)

reaction	reaction enthalpy (kcal/mol)	Gibbs energy of reaction (kcal/mol)
O=C(O)c1ccc2nc(CO)[nH]c2c1 = O=Cc1nc2ccc(C(=O)O)cc2[nH]1 + [H][H]	16.7	8.7
NCC(=O)C(=O)CC1CCC1 + NO = NCC(=NO)C(=O)CC1CCC1 + O	-13.4	-11.1
O=C=CC=CCCl + BrBr = O=C=CC(Br)C(Br)CCl	-24.4	-12.5
CC(O)(C#N)c1ccc(N)cc1 + C = CC + N#CC(O)c1ccc(N)cc1	8.3	6.8
O=C(O)CC(=S)COc1ccccc1 + ClCl = O=C(O)C(Cl)C(=S)COc1ccccc1 + Cl	-21.8	-20.7
CC(C)(C)N1CC(N)CC1=O + ClCl = CC(C)(C)N1CC(N)C(Cl)C1=O + Cl	-28.8	-28.1